# Calculated reaction enthalpies from bond strengths (isolated molecules, 298.15 K, bond dissociation enthalpies in kJ/mol, machine-learned potential, ±2 kJ/mol)

CS(=O)(=O)c1cncc(C#N)c1 + CCl -> C + N#Cc1cncc(S(=O)(=O)CCl)c1; broken H-C in CS(=O)(=O)c1cncc(C#N)c1 437.2, C-Cl in CCl 349.7; formed H-C in C 438.0, C-Cl in N#Cc1cncc(S(=O)(=O)CCl)c1 342.9; ΔH 786.9 - 780.9 = 6.0 kJ/mol